Enthalpies of isomers of C5H2N2O2 (calculated, gas phase, 298.15 K, machine-learned potential, ±1.7 kJ/mol):

isomer	ΔH relative to the lowest isomer listed (kJ/mol)
N#Cc1cc(C=O)on1	98
N#Cc1cnoc1C=O	93
N#CC(=O)CC(=O)C#N	34
N#Cc1nc(C=O)co1	0